# Calculated bonds broken and formed (isolated molecules, 298.15 K, bond dissociation enthalpies in kcal/mol, ±0.5 kcal/mol)

N#CCOC(=O)NCC=O + C -> CCC#N + O=CCNC(=O)O
Broken: C-O in N#CCOC(=O)NCC=O 77.3, C-H in C 104.7
Formed: C-C in CCC#N 83.7, O-H in O=CCNC(=O)O 110.7
ΔH = 182.0 - 194.4 = -12.4 kcal/mol